Reaction enthalpies from bond strengths (computed, gas phase, 298.15 K, bond dissociation enthalpies in kJ/mol, machine-learned potential, ±3 kJ/mol):

O=C(Nc1cc[nH]c1NO)c1[nH]cnc1B(O)O + C (methane) → CC(=O)Nc1cc[nH]c1NO + OB(O)c1c[nH]cn1: ΔH 19.6 kJ/mol
  broken: C-C in O=C(Nc1cc[nH]c1NO)c1[nH]cnc1B(O)O 475.3, C-H in C (methane) 438.0
  formed: C-C in CC(=O)Nc1cc[nH]c1NO 381.9, C-H in OB(O)c1c[nH]cn1 511.8